Calculated vibrations of NS(=O)(=O)CCn1ncc(C(F)F)c1F, C6H8F3N3O2S (isolated molecules, harmonic)

Frequencies (harmonic, cm-1): 5, 32, 65, 83, 109, 131, 162, 187, 252, 284, 298, 317, 336, 361, 406, 443, 470, 499, 532, 553, 583, 653, 659, 671, 703, 724, 765, 839, 889, 892, 921, 976, 1026, 1046, 1090, 1112, 1118, 1176, 1191, 1218, 1232, 1267, 1323, 1372, 1381, 1399, 1407, 1411, 1442, 1457, 1468, 1488, 1578, 1582, 1671, 3076, 3086, 3108, 3141, 3157, 3269, 3481, 3634
Zero-point energy: 4.414 eV
Entropy at 298.15 K (vibrations below 60 cm^-1 counted as 60): 498.9 J/(mol K)
Rotational constants (GHz): 1.157, 0.305, 0.288